Effects of one substituent (computed, gas phase, 298.15 K, ±2 kJ/mol)

Bond dissociation enthalpy:

| substituent | molecule | product | bond dissociation enthalpy (kJ/mol) |
| --- | --- | --- | --- |
| silyl | C=Cc1ccc([SiH3])cc1 | C=Cc1[c]cc([SiH3])cc1 + [H] | 468 |
| 4-aminophenyl | C=Cc1ccc(-c2ccc(N)cc2)cc1 | C=Cc1[c]cc(-c2ccc(N)cc2)cc1 + [H] | 469 |
| acetoxy | C=Cc1ccc(OC(C)=O)cc1 | C=Cc1[c]cc(OC(C)=O)cc1 + [H] | 470 |
| cyclopropyl | C=Cc1ccc(C2CC2)cc1 | C=Cc1[c]cc(C2CC2)cc1 + [H] | 472 |
| methyl | C=Cc1ccc(C)cc1 | C=Cc1[c]cc(C)cc1 + [H] | 472 |

| substituent | molecule | product | bond dissociation enthalpy (kJ/mol) |
| --- | --- | --- | --- |
| phenyl | C#Cc1ccc(-c2ccccc2)cc1 | C#Cc1c[c]c(-c2ccccc2)cc1 + [H] | 472 |
| hydroxy | C#Cc1ccc(O)cc1 | C#Cc1c[c]c(O)cc1 + [H] | 475 |
| ethynyl | C#Cc1ccc(C#C)cc1 | C#Cc1[c]cc(C#C)cc1 + [H] | 478 |
| trifluoromethyl | C#Cc1ccc(C(F)(F)F)cc1 | C#Cc1c[c]c(C(F)(F)F)cc1 + [H] | 479 |
| nitro | C#Cc1ccc([N+](=O)[O-])cc1 | C#Cc1c[c]c([N+](=O)[O-])cc1 + [H] | 484 |

Hydrolysis of the C(=O)-N bond with O:

| substituent | molecule | product | reaction enthalpy (kJ/mol) |
| --- | --- | --- | --- |
| hydroxy | O=C(NCC1CC1)c1cccc(O)c1 | NCC1CC1 + O=C(O)c1cccc(O)c1 | 25 |
| bromo | O=C(NCC1CC1)c1cccc(Br)c1 | NCC1CC1 + O=C(O)c1cccc(Br)c1 | 26 |
| acetyl | CC(=O)c1cccc(C(=O)NCC2CC2)c1 | CC(=O)c1cccc(C(=O)O)c1 + NCC1CC1 | 26 |
| trifluoromethyl | O=C(NCC1CC1)c1cccc(C(F)(F)F)c1 | NCC1CC1 + O=C(O)c1cccc(C(F)(F)F)c1 | 26 |
| cyano | N#Cc1cccc(C(=O)NCC2CC2)c1 | N#Cc1cccc(C(=O)O)c1 + NCC1CC1 | 27 |